## Calculated proton affinities of ClC=CC1CO1 (isolated molecules, 298.15 K, ±0.4 kcal/mol)

ion formed,atom,proton affinity (kcal/mol)
ClC=CC1C[OH+]1,O,190.3